**Calculated conformers of CC(C)c1ccnc(N)n1 (gas phase, atoms numbered as in the SMILES, hydrogens last, ±0.4 kJ/mol)**

conformer,shape,relative energy (kJ/mol)
1,C1-C2-C4-C5 -117°; N7-C8-N9-H20 -18°,0.00
2,C1-C2-C4-C5 64°; N7-C8-N9-H20 -164°,3.21